## Conformers (calculated, isolated molecules, atoms numbered as in the SMILES, hydrogens last, machine-learned potential, ±0.4 kJ/mol)

### C=C[C@@H](OC/C=C/c1cccs1)C1CCC1

conformer	shape	ΔE (kJ/mol)
1	C1-C2-C3-O4 127°; C2-C3-O4-C5 -70°; C3-O4-C5-C6 178°; O4-C5-C6-C7 -3°; C6-C7-C8-C9 176°	0.0
2	C1-C2-C3-O4 121°; C2-C3-O4-C5 -74°; C3-O4-C5-C6 176°; O4-C5-C6-C7 -3°; C6-C7-C8-C9 176°	0.4
3	C1-C2-C3-O4 124°; C2-C3-O4-C5 -69°; C3-O4-C5-C6 -174°; O4-C5-C6-C7 -124°; C6-C7-C8-C9 -180°	1.4
4	C1-C2-C3-O4 123°; C2-C3-O4-C5 -74°; C3-O4-C5-C6 172°; O4-C5-C6-C7 121°; C6-C7-C8-C9 179°	2.3
5	C1-C2-C3-O4 130°; C2-C3-O4-C5 -69°; C3-O4-C5-C6 180°; O4-C5-C6-C7 -1°; C6-C7-C8-C9 180°	4.7

### C=C[C@@H](OC/C=C\c1cccs1)C1CCC1

conformer	shape	ΔE (kJ/mol)
1	C1-C2-C3-O4 125°; C2-C3-O4-C5 -73°; C3-O4-C5-C6 177°; O4-C5-C6-C7 89°; C6-C7-C8-C9 -33°	0.0
2	C1-C2-C3-O4 124°; C2-C3-O4-C5 -68°; C3-O4-C5-C6 -177°; O4-C5-C6-C7 -157°; C6-C7-C8-C9 -22°	2.1
3	C1-C2-C3-O4 125°; C2-C3-O4-C5 -68°; C3-O4-C5-C6 -170°; O4-C5-C6-C7 -92°; C6-C7-C8-C9 33°	2.2
4	C1-C2-C3-O4 -12°; C2-C3-O4-C5 -82°; C3-O4-C5-C6 -73°; O4-C5-C6-C7 142°; C6-C7-C8-C9 33°	3.8
5	C1-C2-C3-O4 -10°; C2-C3-O4-C5 -83°; C3-O4-C5-C6 -77°; O4-C5-C6-C7 127°; C6-C7-C8-C9 40°	4.5

### C=C[C@@H](OC/C=C\c1cccs1)P(C)C

conformer	shape	ΔE (kJ/mol)
1	C1-C2-C3-O4 -12°; C2-C3-O4-C5 -84°; C3-O4-C5-C6 -77°; O4-C5-C6-C7 116°; C6-C7-C8-C9 178°	0.0
2	C1-C2-C3-O4 -13°; C2-C3-O4-C5 -82°; C3-O4-C5-C6 -72°; O4-C5-C6-C7 -71°; C6-C7-C8-C9 -172°	0.5
3	C1-C2-C3-O4 -12°; C2-C3-O4-C5 -80°; C3-O4-C5-C6 176°; O4-C5-C6-C7 -151°; C6-C7-C8-C9 -27°	2.4
4	C1-C2-C3-O4 139°; C2-C3-O4-C5 -160°; C3-O4-C5-C6 75°; O4-C5-C6-C7 -103°; C6-C7-C8-C9 -40°	5.9
5	C1-C2-C3-O4 -16°; C2-C3-O4-C5 -82°; C3-O4-C5-C6 177°; O4-C5-C6-C7 88°; C6-C7-C8-C9 -32°	6.5